## Reaction enthalpies from bond strengths (computed, isolated molecules, 298.15 K, bond dissociation enthalpies in kcal/mol, from a machine-learned potential, ±0.6 kcal/mol)

COS(=O)(=O)c1cccc(CN)c1 + C → CS(=O)(=O)c1cccc(CN)c1 + CO; broken S-O in COS(=O)(=O)c1cccc(CN)c1 80.3, C-H in C 104.7; formed S-C in CS(=O)(=O)c1cccc(CN)c1 71.6, O-H in CO 104.7; ΔH 185.0 - 176.3 = 8.7 kcal/mol